Calculated bond dissociation enthalpies (gas phase, 298.15 K, some bonds left out, ±0.02 eV):

**OCCC1CC2OCCCC12**

bond	radicals formed	bond dissociation enthalpy (eV)
O-H	[O]CCC1CC2OCCCC12 + hydrogen atom ([H])	4.614
C-H	OCCC1[CH]C2OCCCC12 + hydrogen atom ([H])	4.459
C-H	OCCC1CC2OCCC[C]12 + hydrogen atom ([H])	4.346
C-H	OCCC1CC2OC[CH]CC12 + hydrogen atom ([H])	4.333
C-H	OCC[C]1CC2OCCCC12 + hydrogen atom ([H])	4.278
C-H	OC[CH]C1CC2OCCCC12 + hydrogen atom ([H])	4.277
C-H	OCCC1C[C]2OCCCC21 + hydrogen atom ([H])	4.214
C-H	OCCC1CC2OCC[CH]C12 + hydrogen atom ([H])	4.192
C-H	OCCC1CC2O[CH]CCC12 + hydrogen atom ([H])	4.174
C-H	O[CH]CC1CC2OCCCC12 + hydrogen atom ([H])	4.125
C-O	hydroxyl radical ([OH]) + [CH2]CC1CC2OCCCC12	4.072
C-C	[CH2]CO + [CH]1CC2OCCCC12	3.988

**OCCC1CCC(Cc2ccno2)C(F)N1**

bond	radicals formed	bond dissociation enthalpy (eV)
C-H	OCCC1CCC(Cc2[c]cno2)C(F)N1 + hydrogen atom ([H])	5.267
C-H	OCCC1CCC(Cc2c[c]no2)C(F)N1 + hydrogen atom ([H])	5.058
C-F	OCCC1CCC(Cc2ccno2)[CH]N1 + fluorine atom ([F])	4.963
C-C	[CH2]C1CCC(CCO)NC1F + [c]1ccno1	4.887
O-H	[O]CCC1CCC(Cc2ccno2)C(F)N1 + hydrogen atom ([H])	4.651
C-H	OC[CH]C1CCC(Cc2ccno2)C(F)N1 + hydrogen atom ([H])	4.363
C-H	OCCC1[CH]CC(Cc2ccno2)C(F)N1 + hydrogen atom ([H])	4.332
C-H	OCCC1C[CH]C(Cc2ccno2)C(F)N1 + hydrogen atom ([H])	4.331
C-H	OCCC1CC[C](Cc2ccno2)C(F)N1 + hydrogen atom ([H])	4.305
N-H	OCCC1CCC(Cc2ccno2)C(F)[N]1 + hydrogen atom ([H])	4.273
C-H	OCCC1CCC(Cc2ccno2)[C](F)N1 + hydrogen atom ([H])	4.213
C-O	hydroxyl radical ([OH]) + [CH2]CC1CCC(Cc2ccno2)C(F)N1	4.076
C-H	O[CH]CC1CCC(Cc2ccno2)C(F)N1 + hydrogen atom ([H])	4.025
C-H	OCC[C]1CCC(Cc2ccno2)C(F)N1 + hydrogen atom ([H])	4.006
C-H	OCCC1CCC([CH]c2ccno2)C(F)N1 + hydrogen atom ([H])	3.877
C-C	[CH2]O + [CH2]C1CCC(Cc2ccno2)C(F)N1	3.795
C-C	[CH2]CO + FC1N[CH]CCC1Cc1ccno1	3.713
C-C	OCCC1CC[CH]C(F)N1 + [CH2]c1ccno1	3.405

**OCCC1CCC(F)C1**

bond	radicals formed	bond dissociation enthalpy (eV)
C-F	OCCC1C[CH]CC1 + fluorine atom ([F])	4.893
O-H	[O]CCC1CCC(F)C1 + hydrogen atom ([H])	4.547
C-H	OC[CH]C1CCC(F)C1 + hydrogen atom ([H])	4.325
C-H	OCCC1CC[C](F)C1 + hydrogen atom ([H])	4.269
C-H	OCCC1C[CH]C(F)C1 + hydrogen atom ([H])	4.238
C-H	OCCC1[CH]CC(F)C1 + hydrogen atom ([H])	4.229
C-H	OCCC1[CH]C(F)CC1 + hydrogen atom ([H])	4.204
C-H	O[CH]CC1CCC(F)C1 + hydrogen atom ([H])	4.118
C-O	hydroxyl radical ([OH]) + [CH2]CC1CCC(F)C1	4.080
C-H	OCC[C]1CCC(F)C1 + hydrogen atom ([H])	4.062
C-C	[CH2]CO + FC1C[CH]CC1	3.748
C-C	[CH2]O + [CH2]C1CCC(F)C1	3.739

**OCCC1CCCC(C(F)(F)F)C1**

bond	radicals formed	bond dissociation enthalpy (eV)
C-F	OCCC1CCCC([C](F)F)C1 + fluorine atom ([F])	5.550
O-H	[O]CCC1CCCC(C(F)(F)F)C1 + hydrogen atom ([H])	4.552
C-C	OCCC1C[CH]CCC1 + F[C](F)F	4.395
C-H	OCCC1[CH]C(C(F)(F)F)CCC1 + hydrogen atom ([H])	4.343
C-H	OCCC1CC[CH]C(C(F)(F)F)C1 + hydrogen atom ([H])	4.340
C-H	OC[CH]C1CCCC(C(F)(F)F)C1 + hydrogen atom ([H])	4.319
C-H	OCCC1CCC[C](C(F)(F)F)C1 + hydrogen atom ([H])	4.317
C-H	OCCC1[CH]CCC(C(F)(F)F)C1 + hydrogen atom ([H])	4.314
C-H	OCCC1C[CH]CC(C(F)(F)F)C1 + hydrogen atom ([H])	4.302
C-H	OCC[C]1CCCC(C(F)(F)F)C1 + hydrogen atom ([H])	4.229
C-H	O[CH]CC1CCCC(C(F)(F)F)C1 + hydrogen atom ([H])	4.100
C-O	hydroxyl radical ([OH]) + [CH2]CC1CCCC(C(F)(F)F)C1	4.085
C-C	[CH2]CO + FC(F)(F)C1C[CH]CCC1	3.858
C-C	[CH2]O + [CH2]C1CCCC(C(F)(F)F)C1	3.761

**OCCC1CCCCN1**

bond	radicals formed	bond dissociation enthalpy (eV)
O-H	[O]CCC1CCCCN1 + hydrogen atom ([H])	4.650
C-H	OCCC1CC[CH]CN1 + hydrogen atom ([H])	4.388
C-H	OC[CH]C1CCCCN1 + hydrogen atom ([H])	4.363
C-H	OCCC1[CH]CCCN1 + hydrogen atom ([H])	4.328
C-H	OCCC1C[CH]CCN1 + hydrogen atom ([H])	4.323
C-O	hydroxyl radical ([OH]) + [CH2]CC1CCCCN1	4.166
N-H	OCCC1CCCC[N]1 + hydrogen atom ([H])	4.116
C-H	OCCC1CCC[CH]N1 + hydrogen atom ([H])	4.063
C-H	O[CH]CC1CCCCN1 + hydrogen atom ([H])	4.019
C-H	OCC[C]1CCCCN1 + hydrogen atom ([H])	3.967
C-C	[CH2]O + [CH2]C1CCCCN1	3.875
C-C	[CH2]CO + [CH]1CCCCN1	3.723

**OCCC1CCCCO1**

bond	radicals formed	bond dissociation enthalpy (eV)
O-H	[O]CCC1CCCCO1 + hydrogen atom ([H])	4.628
C-H	OC[CH]C1CCCCO1 + hydrogen atom ([H])	4.384
C-H	OCCC1[CH]CCCO1 + hydrogen atom ([H])	4.363
C-H	OCCC1CC[CH]CO1 + hydrogen atom ([H])	4.354
C-H	OCCC1C[CH]CCO1 + hydrogen atom ([H])	4.298
C-H	OCCC1CCC[CH]O1 + hydrogen atom ([H])	4.193
C-O	hydroxyl radical ([OH]) + [CH2]CC1CCCCO1	4.176
C-H	OCC[C]1CCCCO1 + hydrogen atom ([H])	4.142
C-H	O[CH]CC1CCCCO1 + hydrogen atom ([H])	4.052
C-C	[CH2]CO + [CH]1CCCCO1	3.924
C-C	[CH2]O + [CH2]C1CCCCO1	3.890

**OCCC1CCCNC1**

bond	radicals formed	bond dissociation enthalpy (eV)
O-H	[O]CCC1CCCNC1 + hydrogen atom ([H])	4.538
C-H	OCCC1C[CH]CNC1 + hydrogen atom ([H])	4.340
C-H	OC[CH]C1CCCNC1 + hydrogen atom ([H])	4.326
C-H	OCCC1[CH]CCNC1 + hydrogen atom ([H])	4.178
N-H	OCCC1CCC[N]C1 + hydrogen atom ([H])	4.123
C-H	OCC[C]1CCCNC1 + hydrogen atom ([H])	4.111
C-O	hydroxyl radical ([OH]) + [CH2]CC1CCCNC1	4.048
C-H	OCCC1[CH]NCCC1 + hydrogen atom ([H])	3.981
C-H	OCCC1CC[CH]NC1 + hydrogen atom ([H])	3.979
C-H	O[CH]CC1CCCNC1 + hydrogen atom ([H])	3.924
C-C	[CH2]CO + [CH]1CCCNC1	3.878
C-C	[CH2]O + [CH2]C1CCCNC1	3.730